Calculated conformers of CN(C)c1ccccc1NC[Si](C)(C)C (isolated molecules, atoms numbered as in the SMILES, hydrogens last, machine-learned potential, ±0.4 kJ/mol)

| conformer | shape | energy above the lowest (kJ/mol) |
| --- | --- | --- |
| 1 | C1-N2-C4-C5 104°; C8-C9-N10-C11 17°; C9-N10-C11-Si12 176°; N10-C11-Si12-C13 66° | 0.0 |
| 2 | C1-N2-C4-C5 103°; C8-C9-N10-C11 29°; C9-N10-C11-Si12 73°; N10-C11-Si12-C13 171° | 5.9 |